## Electron affinities of radicals, calculated (isolated molecules, 298.15 K, from a machine-learned potential, ±0.5 kcal/mol)

radical: anion | electron affinity (kcal/mol)
[CH2]C(=O)NCNC(=O)NCF: [CH2-]C(=O)NCNC(=O)NCF | 46.6
CC(=O)[N]CNC(=O)NCF: CC(=O)[N-]CNC(=O)NCF | 80.3
CC(=O)NC[N]C(=O)NCF: CC(=O)NC[N-]C(=O)NCF | 76.4
CC(=O)NCNC(=O)[N]CF: CC(=O)NCNC(=O)[N-]CF | 72.2
[O]CCC=CCBr: [O-]CCC=CCBr | 53.9
[C]#Cc1ncc(Cl)cn1: [C-]#Cc1ncc(Cl)cn1 | 84.7
CC(C)([NH])O: CC(C)([NH-])O | 32.8
CC(C)(N)[O]: CC(C)(N)[O-] | 47.0
[CH2]C(=O)Nc1cc(N(C)C)ccn1: [CH2-]C(=O)Nc1cc(N(C)C)ccn1 | 44.3
CC(=O)[N]c1cc(N(C)C)ccn1: CC(=O)[N-]c1cc(N(C)C)ccn1 | 65.1
COC(=O)[C]1COO1: COC(=O)[C-]1COO1 | 34.9
CN(C[NH])C(=O)Cc1ccccc1: CN(C[NH-])C(=O)Cc1ccccc1 | 39.4
CN(CN)C(=O)[CH]c1ccccc1: CN(CN)C(=O)[CH-]c1ccccc1 | 45.6
[O]C(=O)C1CN(CO)CCO1: O=C([O-])C1CN(CO)CCO1 | 84.6
[O]CN1CCOC(C(=O)O)C1: O=C(O)C1CN(C[O-])CCO1 | 65.3
CC(C)C1=NC(Cc2ccccc2)=C[N]1: CC(C)c1nc(Cc2ccccc2)c[n-]1 | 59.0
CC(C)(C)Cc1cccc(C(=O)O[O])c1: CC(C)(C)Cc1cccc(C(=O)O[O-])c1 | 56.6